# Calculated heats of reaction (isolated molecules, 298.15 K, from a machine-learned potential, ±0.7 kcal/mol)

reaction: type, reaction enthalpy (kcal/mol), Gibbs energy of reaction (kcal/mol), log10 K
COC(=O)c1cc(S(C)(=O)=O)[nH]n1 + ClCl (chlorine) = CS(=O)(=O)c1cc(C(=O)OCCl)n[nH]1 + Cl (hydrogen chloride): chlorination of a saturated carbon, -27.8, -26.9, 19.7
COC(=O)c1cc(S(C)(=O)=O)[nH]n1 + O[N+](=O)[O-] (nitric acid) = COC(=O)c1n[nH]c(S(C)(=O)=O)c1[N+](=O)[O-] + O (water): nitration of the aromatic ring with nitric acid, -19.1, -17.4, 12.7
C=Cc1ccnc(C#N)n1 + O (water) = CC(O)c1ccnc(C#N)n1: addition of water to the C=C bond, -10.2, 1.0, -0.8
C=Cc1ccnc(C#N)n1 + Br (hydrogen bromide) = CC(Br)c1ccnc(C#N)n1: addition of hydrogen bromide to the C=C bond, -14.9, -4.1, 3.0